# Geometry (calculated, gas phase, Å, at the energy minimum)

27
C14H12S
C -1.509 2.879 -1.990
C 0.771 -3.667 4.063
C 0.457 -0.162 -0.954
H -0.469 0.018 1.639
C 0.593 -1.073 0.182
C -0.214 -1.591 3.812
H -1.106 1.064 -0.122
C 0.237 -1.793 2.530
H 1.179 -1.967 -0.008
H 1.960 -1.186 -2.091
H -0.175 -2.688 5.735
H -2.342 4.671 -2.709
H 0.209 2.200 -4.028
H 1.128 -4.593 4.482
H -0.744 -0.697 4.105
H -2.198 2.844 -1.154
C -0.543 1.774 -2.052
C 0.281 1.554 -3.164
C 1.173 0.494 -3.173
H -0.926 4.011 -3.687
C -0.448 0.906 -0.968
S 1.038 -3.317 2.407
C 1.262 -0.360 -2.078
C 0.089 -0.884 1.413
C -1.595 3.904 -2.844
C 0.093 -2.663 4.691
H 1.799 0.325 -4.037
SMILES: C=Cc1cccc(/C=C/c2cccs2)c1

27
C14H12S
C 1.238 1.539 0.796
S -0.078 -1.910 -0.336
C 3.626 2.291 0.855
C -1.103 0.964 0.432
H -2.385 -2.614 -3.002
H 1.051 -4.022 -0.765
C -0.646 -3.658 -2.117
H -2.299 0.771 2.204
C 0.232 -3.410 -1.101
C -0.260 1.264 2.674
H 1.820 1.724 2.861
H -3.160 -0.497 -1.941
C -1.316 0.989 1.810
H -0.618 -4.548 -2.727
H 4.554 2.459 0.329
H -0.426 1.260 3.742
C -1.592 -2.614 -2.269
C -2.210 0.656 -0.498
C 0.172 1.251 -0.057
C 1.007 1.532 2.176
H 2.635 1.623 -0.853
H 0.338 1.239 -1.128
C 2.554 1.820 0.210
C -1.419 -1.581 -1.376
H 3.608 2.528 1.910
H -3.022 1.372 -0.541
C -2.298 -0.427 -1.287
SMILES: C=Cc1cccc(/C=C\c2cccs2)c1

20
C9H10O
H -1.292 -1.826 -1.565
C 0.408 0.113 0.630
H 1.281 -2.277 1.212
H -0.069 3.481 0.546
C 0.613 -2.328 0.360
C -1.489 0.291 -1.378
H 1.154 0.051 1.412
C -0.956 -0.942 -1.042
O 1.736 2.668 1.187
C 0.326 2.590 1.042
H -1.483 2.406 -0.986
H -0.064 2.579 2.060
H 0.920 -4.395 0.141
C 0.009 -1.048 -0.032
H 2.124 2.615 0.310
H -2.229 0.361 -2.163
C -1.070 1.444 -0.714
C -0.123 1.360 0.299
C 0.424 -3.511 -0.230
H -0.220 -3.634 -1.090
SMILES: C=Cc1cccc(CO)c1

16
C8H7Cl
C -0.169 -0.972 -0.288
Cl -1.272 -3.194 0.758
C -0.799 -1.528 0.811
H 0.247 2.161 0.919
H 1.116 2.072 -1.249
C -0.048 1.121 0.888
H 1.035 -0.593 -2.762
H -0.877 1.141 2.866
C 1.230 0.449 -2.551
C 0.887 1.022 -1.394
H 1.722 1.021 -3.322
C -0.681 0.548 1.985
H 0.014 -1.587 -1.156
H -1.557 -1.248 2.799
C -1.064 -0.786 1.957
C 0.217 0.373 -0.260
SMILES: C=Cc1cccc(Cl)c1

24
C10H13N
H 0.026 -1.670 -0.242
H 4.569 -2.065 -0.653
H -2.161 -1.387 -1.374
C 1.640 -0.306 -0.017
H -3.496 -1.471 -0.209
C -0.717 0.297 0.256
H 1.314 2.977 0.726
C 2.616 -1.363 -0.320
H 3.057 1.297 0.275
C -0.316 1.617 0.510
H -2.929 1.549 -0.772
H -4.032 0.547 0.190
H -1.937 -2.160 0.205
C -3.039 0.987 0.163
C 0.288 -0.646 -0.019
N -2.058 -0.071 0.296
C 3.940 -1.218 -0.425
H 2.192 -2.350 -0.474
C 2.015 1.010 0.262
C 1.033 1.953 0.517
H -1.045 2.386 0.709
C -2.423 -1.334 -0.310
H 4.429 -0.264 -0.289
H -2.968 1.685 0.994
SMILES: C=Cc1cccc(N(C)C)c1

18
C8H9N
H -1.047 0.109 -2.907
H 0.439 0.766 -1.515
C -1.736 -0.598 -2.468
C 1.218 0.846 0.472
N 2.211 1.777 0.154
C -0.838 -0.921 1.136
C 0.323 0.408 -0.499
H -1.633 -1.608 1.392
C -1.675 -0.953 -1.181
H 3.012 1.746 0.762
H -0.048 -0.835 3.128
C 0.054 -0.486 2.109
H 1.764 0.735 2.549
C -0.711 -0.475 -0.181
H 2.488 1.771 -0.813
C 1.075 0.393 1.788
H -2.493 -1.013 -3.117
H -2.404 -1.664 -0.808
SMILES: C=Cc1cccc(N)c1